Bonds broken and formed (computed, gas phase, 298.15 K, bond dissociation enthalpies in kJ/mol, from a machine-learned potential, ±2 kJ/mol)

CC(C)C=CC=Nc1ccco1 + hydrogen peroxide (OO) -> 2-hydroxyfuran (Oc1ccco1) + CC(C)C=CC=NO: ΔH -116 kJ/mol
  broken: C-N in CC(C)C=CC=Nc1ccco1 432, O-O in hydrogen peroxide (OO) 210
  formed: C-O in 2-hydroxyfuran (Oc1ccco1) 494, N-O in CC(C)C=CC=NO 264

CCC(N)C(=O)NC[N+](=O)[O-] + water (O) -> O=[N+]([O-])CNO + CCC(N)C=O: ΔH 268 kJ/mol
  broken: N-C in CCC(N)C(=O)NC[N+](=O)[O-] 411, O-H in water (O) 496
  formed: N-O in O=[N+]([O-])CNO 267, C-H in CCC(N)C=O 372

O=[N+]([O-])CC=NCCO + water (O) -> OC=NCCO + nitromethane (C[N+](=O)[O-]): ΔH -7 kJ/mol
  broken: C-C in O=[N+]([O-])CC=NCCO 369, O-H in water (O) 496
  formed: C-O in OC=NCCO 449, C-H in nitromethane (C[N+](=O)[O-]) 423

Fc1ccc(C2C=CC2)cc1 + bromine (BrBr) -> hydrogen bromide (Br) + Fc1ccc(C2C=C(Br)C2)cc1: ΔH -57 kJ/mol
  broken: H-C in Fc1ccc(C2C=CC2)cc1 468, Br-Br in bromine (BrBr) 192
  formed: H-Br in hydrogen bromide (Br) 365, C-Br in Fc1ccc(C2C=C(Br)C2)cc1 352